# Isomers (calculated, isolated molecules, 298.15 K)

## C8H14N2O4 (±1 kJ/mol)

isomer: ΔH relative to the lowest isomer listed (kJ/mol)
C[C@H]1CN[C@H](C(=O)O)C[C@@H]([N+](=O)[O-])C1: 0
C[C@H]1CN[C@@H](C(=O)O)C[C@@H]([N+](=O)[O-])C1: 2
C[C@H]1CN[C@H](C(=O)O)C[C@H]([N+](=O)[O-])C1: 6
C[C@H]1CN[C@@H](C(=O)O)C[C@H]([N+](=O)[O-])C1: 8

## C13H14F3NO (±3 kJ/mol)

FC(F)(F)O[C@H]1CNc2c1ccc1c2CCCC1: 0
CC(=O)CN(C)/C=C/c1ccc(C(F)(F)F)cc1: 102

## C6H10BrNO3 (±2 kJ/mol)

CN(CBr)C(=O)CCC(=O)O: 0
CC(=O)NC[C@H](Br)OC(C)=O: 7

## C14H27NS2 (±3 kJ/mol)

CS[C@H]1C[C@@H]2CNCS[C@H]2CC[C@@H]1C(C)(C)C: 0
C[C@H]1CSCC[C@@H]1CS[C@H]1CCCCCCN1: 18